Geometry, calculated (gas phase, Å, at the energy minimum)

**CC(=O)COCOCOC(C)=O, C7H12O5**

24
CC(=O)COCOCOC(C)=O
H 1.583 0.962 -2.388
C -1.149 1.579 -0.867
H -1.734 -0.362 0.578
H 1.268 -2.644 0.450
H -1.661 0.751 -1.362
H 1.032 2.014 1.365
H -0.061 0.286 -2.654
H -2.138 0.589 2.023
O 0.256 1.348 -0.919
O -1.548 1.708 0.453
C -1.446 0.498 1.184
H 1.801 -3.190 -1.144
C 0.717 0.503 -1.924
O 0.324 -0.897 1.899
O -0.874 -1.544 -1.391
C 0.723 1.434 2.232
H -1.375 2.532 -1.340
O 1.217 -0.716 -1.385
H 1.590 1.098 2.791
H 0.209 -3.698 -0.511
H 0.097 2.082 2.846
C 0.936 -2.896 -0.555
C -0.065 0.245 1.769
C 0.299 -1.682 -1.148

Rotational constants (GHz): 1.206, 0.819, 0.648

**C/N=C(/CF)CC=O, C5H8FNO**

16
C/N=C(/CF)CC=O
H 0.232 -1.518 -2.501
F 2.657 0.166 0.910
H 1.846 1.578 -0.266
C 0.194 -0.638 -1.835
C -1.999 0.153 0.792
H -2.785 0.798 1.171
H -2.062 -0.801 1.319
C 0.322 0.291 0.493
H -2.178 -0.022 -0.271
C 1.609 1.046 0.657
N -0.712 0.791 1.034
H 1.524 1.743 1.485
H -0.387 -1.671 -0.081
O 0.026 0.468 -2.284
H 1.339 -1.442 -0.255
C 0.374 -0.943 -0.368

Rotational constants (GHz): 2.241, 1.756, 1.194

**C1CC[C@@]23SCC[C@@H]2CCC[C@@H]3NC1, C12H21NS**

35
C1CC[C@@]23SCC[C@@H]2CCC[C@@H]3NC1
C 1.727 -0.976 -1.773
H -1.687 1.122 -1.042
H 1.639 3.483 0.014
H -1.333 -1.724 2.198
C 0.620 0.066 -1.607
C 0.840 2.879 0.439
N 0.967 -1.714 0.817
H -0.894 -1.510 -0.160
H 1.897 -3.108 -2.083
H -1.051 3.566 -0.384
C -2.260 0.130 1.572
C -1.041 -0.744 1.814
C -0.247 -0.952 0.535
C -1.814 1.491 1.066
H 2.090 -0.897 -2.800
C 0.134 0.361 -0.179
H -1.205 1.966 1.840
H 0.538 3.331 1.382
H 0.963 1.001 -2.049
C -1.008 1.399 -0.229
H -0.249 -0.262 -2.192
H -2.914 -0.346 0.835
H -0.393 -0.272 2.558
C -0.345 2.745 -0.522
H -2.840 0.237 2.490
S 1.468 1.196 0.772
H 0.258 -2.524 -1.964
C 1.258 -2.411 -1.538
H 0.538 -3.662 0.055
H 0.004 2.787 -1.552
H 2.236 -3.211 0.206
C 1.250 -2.833 -0.069
H 2.565 -0.732 -1.118
H -2.672 2.143 0.891
H 0.963 -2.025 1.777

Rotational constants (GHz): 0.938, 0.585, 0.468

**C1CC[C@@]23SCC[C@H]2CCC[C@@H]3NC1, C12H21NS**

35
C1CC[C@@]23SCC[C@H]2CCC[C@@H]3NC1
H -0.319 3.971 -0.452
H 1.789 2.908 -0.395
C 0.923 -1.617 -2.376
C 1.269 0.855 -0.157
H -0.369 -2.205 -0.213
H -0.526 0.911 1.414
H 1.728 -3.094 -0.994
C -1.024 0.300 0.656
C -1.637 2.325 -0.636
C -0.537 -1.574 2.267
H 1.565 -1.119 1.838
H -0.350 2.973 0.977
C -1.614 -0.875 1.422
H 2.148 0.519 -0.709
C -0.338 2.933 -0.114
H -2.403 -0.494 2.070
H 0.871 2.246 -1.732
H 1.554 0.892 0.900
N -2.074 1.129 0.098
H 1.664 -1.230 -3.071
H -2.662 0.564 -0.500
H -0.929 -2.527 2.623
H -1.503 2.123 -1.704
C 0.938 2.269 -0.642
H 1.163 -2.814 1.680
C 1.542 -2.020 -1.024
H -2.433 3.067 -0.548
C 0.789 -1.806 1.496
H 0.419 -2.460 -2.844
C 0.519 -1.609 0.017
H -0.344 -0.969 3.155
C 0.123 -0.155 -0.300
H -2.088 -1.575 0.730
H 2.496 -1.518 -0.868
S -0.348 -0.323 -2.064

Rotational constants (GHz): 0.819, 0.644, 0.492